Calculated electron affinities of radicals (gas phase, 298.15 K, from a machine-learned potential, ±2 kJ/mol)

{"radical": "COC(=O)[C]1CCC([N+](=O)[O-])C1", "anion": "COC(=O)[C-]1CCC([N+](=O)[O-])C1", "electron_affinity_kj_per_mol": 180}